**Esterification with methanol with CO by substituent, computed (isolated molecules, 298.15 K, machine-learned potential, ±0.7 kcal/mol)**

substituent: molecule; product; reaction enthalpy (kcal/mol)
4-pyridyl: O=C(O)C(Nc1ccncc1)c1ccco1; COC(=O)C(Nc1ccncc1)c1ccco1 + O; -5.6
cyclopropyl: O=C(O)C(NC1CC1)c1ccco1; COC(=O)C(NC1CC1)c1ccco1 + O; -5.1
H: NC(C(=O)O)c1ccco1; COC(=O)C(N)c1ccco1 + O; -4.6
cyano: N#CNC(C(=O)O)c1ccco1; COC(=O)C(NC#N)c1ccco1 + O; -4.6
methoxymethyl: COCNC(C(=O)O)c1ccco1; COCNC(C(=O)OC)c1ccco1 + O; -4.4
chloromethyl: O=C(O)C(NCCl)c1ccco1; COC(=O)C(NCCl)c1ccco1 + O; -4.1